# Computed reaction enthalpies from bond strengths (gas phase, 298.15 K, bond dissociation enthalpies in kJ/mol, machine-learned potential, ±2 kJ/mol)

N#CCC1C=C1C1CC1 + hydrogen sulfide (S) → mercaptocyclopropane (SC1CC1) + N#CCC1C=C1
Broken: C-C in N#CCC1C=C1C1CC1 477, S-H in hydrogen sulfide (S) 380
Formed: C-S in mercaptocyclopropane (SC1CC1) 349, C-H in N#CCC1C=C1 458
ΔH = 857 - 807 = 50 kJ/mol